Computed bond strengths (gas phase, 298.15 K, from a machine-learned potential, ±2 kJ/mol)

CCN1CC(C(=O)OC)CC1=O

bond  radicals formed                                   bond dissociation enthalpy (kJ/mol)
C-H   [CH2]CN1CC(C(=O)OC)CC1=O + [H] (hydrogen atom)    427.1
C-O   CCN1CC([C]=O)CC1=O + C[O] (methoxy radical)       422.4
C-H   [CH2]OC(=O)C1CC(=O)N(CC)C1 + [H] (hydrogen atom)  417.2
C-H   CCN1CC(C(=O)OC)[CH]C1=O + [H] (hydrogen atom)     400.5
C-N   [CH2]C (ethyl radical) + COC(=O)C1C[N]C(=O)C1     395.0
C-H   C[CH]N1CC(C(=O)OC)CC1=O + [H] (hydrogen atom)     388.3
C-H   CCN1[CH]C(C(=O)OC)CC1=O + [H] (hydrogen atom)     384.5
C-C   CCN1C[CH]CC1=O + CO[C]=O                          380.0
C-H   CCN1C[C](C(=O)OC)CC1=O + [H] (hydrogen atom)      377.3
C-O   CCN1CC(C([O])=O)CC1=O + [CH3] (methyl radical)    368.5
C-C   [CH3] (methyl radical) + [CH2]N1CC(C(=O)OC)CC1=O  346.8

CCN1CC(C(C)C)CC1=O

bond  radicals formed                                 bond dissociation enthalpy (kJ/mol)
C-H   [CH2]C(C)C1CC(=O)N(CC)C1 + [H] (hydrogen atom)  426.9
C-H   [CH2]CN1CC(C(C)C)CC1=O + [H] (hydrogen atom)    426.5
C-H   CCN1CC([C](C)C)CC1=O + [H] (hydrogen atom)      408.9
C-H   CCN1C[C](C(C)C)CC1=O + [H] (hydrogen atom)      406.1
C-H   CCN1CC(C(C)C)[CH]C1=O + [H] (hydrogen atom)     400.1
C-N   [CH2]C (ethyl radical) + CC(C)C1C[N]C(=O)C1     395.8
C-H   C[CH]N1CC(C(C)C)CC1=O + [H] (hydrogen atom)     387.6
C-H   CCN1[CH]C(C(C)C)CC1=O + [H] (hydrogen atom)     385.8
C-C   C[CH]C1CC(=O)N(CC)C1 + [CH3] (methyl radical)   373.5
C-C   CCN1C[CH]CC1=O + C[CH]C (isopropyl radical)     361.8
C-C   [CH3] (methyl radical) + [CH2]N1CC(C(C)C)CC1=O  345.5

CCN1CC(C(F)(F)F)CC1=O

bond  radicals formed                                    bond dissociation enthalpy (kJ/mol)
C-F   CCN1CC([C](F)F)CC1=O + [F] (fluorine atom)         534.4
C-H   [CH2]CN1CC(C(F)(F)F)CC1=O + [H] (hydrogen atom)    427.1
C-H   CCN1C[C](C(F)(F)F)CC1=O + [H] (hydrogen atom)      415.0
C-C   CCN1C[CH]CC1=O + F[C](F)F                          410.6
C-H   CCN1CC(C(F)(F)F)[CH]C1=O + [H] (hydrogen atom)     404.3
C-N   [CH2]C (ethyl radical) + O=C1CC(C(F)(F)F)C[N]1     398.4
C-H   C[CH]N1CC(C(F)(F)F)CC1=O + [H] (hydrogen atom)     390.8
C-H   CCN1[CH]C(C(F)(F)F)CC1=O + [H] (hydrogen atom)     384.5
C-C   [CH3] (methyl radical) + [CH2]N1CC(C(F)(F)F)CC1=O  348.3

CCN1CC(C)CC1=O

bond  radicals formed                             bond dissociation enthalpy (kJ/mol)
C-H   [CH2]CN1CC(C)CC1=O + [H] (hydrogen atom)    426.4
C-H   [CH2]C1CC(=O)N(CC)C1 + [H] (hydrogen atom)  425.5
C-H   CCN1C[C](C)CC1=O + [H] (hydrogen atom)      402.6
C-H   CCN1CC(C)[CH]C1=O + [H] (hydrogen atom)     399.9
C-N   [CH2]C (ethyl radical) + CC1C[N]C(=O)C1     395.3
C-H   C[CH]N1CC(C)CC1=O + [H] (hydrogen atom)     387.5
C-H   CCN1[CH]C(C)CC1=O + [H] (hydrogen atom)     386.2
C-C   CCN1C[CH]CC1=O + [CH3] (methyl radical)     368.5
C-C   [CH3] (methyl radical) + [CH2]N1CC(C)CC1=O  345.4

CCN1CC(C=O)CC1=O

bond  radicals formed                               bond dissociation enthalpy (kJ/mol)
C-H   [CH2]CN1CC(C=O)CC1=O + [H] (hydrogen atom)    426.4
C-H   CCN1CC(C=O)[CH]C1=O + [H] (hydrogen atom)     400.6
C-N   [CH2]C (ethyl radical) + O=CC1C[N]C(=O)C1     399.3
C-H   C[CH]N1CC(C=O)CC1=O + [H] (hydrogen atom)     390.8
C-H   CCN1[CH]C(C=O)CC1=O + [H] (hydrogen atom)     384.2
C-H   CCN1CC([C]=O)CC1=O + [H] (hydrogen atom)      377.3
C-H   CCN1C[C](C=O)CC1=O + [H] (hydrogen atom)      366.3
C-C   [CH3] (methyl radical) + [CH2]N1CC(C=O)CC1=O  347.5
C-C   CCN1C[CH]CC1=O + [CH]=O (formyl radical)      338.6

CCN1CC(CN)CC1=O

bond  radicals formed                               bond dissociation enthalpy (kJ/mol)
C-H   [CH2]CN1CC(CN)CC1=O + [H] (hydrogen atom)     427.4
N-H   CCN1CC(C[NH])CC1=O + [H] (hydrogen atom)      416.3
C-H   CCN1C[C](CN)CC1=O + [H] (hydrogen atom)       406.1
C-H   CCN1CC(CN)[CH]C1=O + [H] (hydrogen atom)      400.3
C-N   [CH2]C (ethyl radical) + NCC1C[N]C(=O)C1      396.2
C-H   CCN1CC([CH]N)CC1=O + [H] (hydrogen atom)      388.4
C-H   C[CH]N1CC(CN)CC1=O + [H] (hydrogen atom)      388.4
C-H   CCN1[CH]C(CN)CC1=O + [H] (hydrogen atom)      385.6
C-N   [CH2]C1CC(=O)N(CC)C1 + [NH2] (amino radical)  361.6
C-C   [CH3] (methyl radical) + [CH2]N1CC(CN)CC1=O   345.0
C-C   CCN1C[CH]CC1=O + [CH2]N                       339.9

CCN1CC(Cc2ccccc2)CC1=O

bond  radicals formed                                     bond dissociation enthalpy (kJ/mol)
C-H   CCN1CC(Cc2cc[c]cc2)CC1=O + [H] (hydrogen atom)      472.8
C-H   CCN1CC(Cc2c[c]ccc2)CC1=O + [H] (hydrogen atom)      470.9
C-H   CCN1CC(Cc2[c]cccc2)CC1=O + [H] (hydrogen atom)      470.2
C-C   [CH2]C1CC(=O)N(CC)C1 + [c]1ccccc1 (phenyl radical)  433.7
C-H   [CH2]CN1CC(Cc2ccccc2)CC1=O + [H] (hydrogen atom)    428.2
C-H   CCN1C[C](Cc2ccccc2)CC1=O + [H] (hydrogen atom)      405.6
C-H   CCN1CC(Cc2ccccc2)[CH]C1=O + [H] (hydrogen atom)     400.8
C-N   [CH2]C (ethyl radical) + O=C1CC(Cc2ccccc2)C[N]1     397.3
C-H   C[CH]N1CC(Cc2ccccc2)CC1=O + [H] (hydrogen atom)     388.3
C-H   CCN1[CH]C(Cc2ccccc2)CC1=O + [H] (hydrogen atom)     386.2
C-H   CCN1CC([CH]c2ccccc2)CC1=O + [H] (hydrogen atom)     373.2
C-C   [CH3] (methyl radical) + [CH2]N1CC(Cc2ccccc2)CC1=O  346.2
C-C   CCN1C[CH]CC1=O + [CH2]c1ccccc1 (benzyl radical)     320.2

CCN1CC(Cl)CC1=O

bond  radicals formed                              bond dissociation enthalpy (kJ/mol)
C-H   [CH2]CN1CC(Cl)CC1=O + [H] (hydrogen atom)    426.1
C-H   CCN1C[C](Cl)CC1=O + [H] (hydrogen atom)      402.0
C-H   CCN1CC(Cl)[CH]C1=O + [H] (hydrogen atom)     400.7
C-N   [CH2]C (ethyl radical) + O=C1CC(Cl)C[N]1     397.4
C-H   C[CH]N1CC(Cl)CC1=O + [H] (hydrogen atom)     388.5
C-H   CCN1[CH]C(Cl)CC1=O + [H] (hydrogen atom)     374.3
C-C   [CH3] (methyl radical) + [CH2]N1CC(Cl)CC1=O  347.3
C-Cl  CCN1C[CH]CC1=O + [Cl] (chlorine atom)        344.0